Geometry (computed, isolated molecules, Å, at the energy minimum):

**CC(=O)CC(=O)OC(=O)CCC#N, C8H9NO4**

Rotational constants (GHz): 1.187, 0.693, 0.509

22
CC(=O)CC(=O)OC(=O)CCC#N
C 1.8306 -1.8249 -0.4897
C 1.5406 -0.6002 0.3224
O 0.9263 -0.6316 1.3658
C 2.0585 0.7131 -0.2456
C 1.4648 1.9526 0.3762
O 2.0987 2.8928 0.7369
O 0.0942 1.9711 0.5974
C -0.7407 1.1538 -0.1018
O -0.5428 0.8139 -1.2345
C -1.9326 0.7703 0.7240
C -2.8307 -0.2140 -0.0169
C -2.1475 -1.4806 -0.2861
N -1.5947 -2.4758 -0.4843
H 1.1855 -1.8040 -1.3699
H 1.6061 -2.7148 0.0883
H 2.8651 -1.8307 -0.8315
H 3.1328 0.7674 -0.0688
H 1.8969 0.7331 -1.3222
H -1.5574 0.3498 1.6565
H -2.4838 1.6765 0.9760
H -3.7188 -0.4233 0.5765
H -3.1512 0.2055 -0.9688

**C=CO[C@H](/C=C/[SiH3])C1CCC1, C9H16OSi**

Rotational constants (GHz): 1.023, 0.623, 0.414

27
C=CO[C@H](/C=C/[SiH3])C1CCC1
C -0.5847 2.9189 1.3013
C -1.2206 1.8938 1.8705
O -1.1256 0.5747 1.5727
C -0.2118 0.2025 0.5430
C -0.7482 0.5389 -0.8176
C -0.0024 0.9896 -1.8332
Si -0.6865 1.2780 -3.5306
C -0.0095 -1.2889 0.6855
C 1.0883 -1.9537 -0.1718
C 1.4263 -2.8458 1.0440
C 0.7159 -1.8109 1.9446
H 0.0931 2.8150 0.4705
H -0.7723 3.9079 1.6872
H -1.9129 2.0385 2.6877
H 0.7445 0.7127 0.7072
H -1.8061 0.3296 -0.9546
H 1.0486 1.1892 -1.6338
H 0.0355 0.4640 -4.5295
H -0.5468 2.6956 -3.9205
H -2.1142 0.9042 -3.5325
H -0.9668 -1.7969 0.5538
H 0.7898 -2.4325 -1.1011
H 1.8944 -1.2488 -0.3801
H 2.4745 -3.0566 1.2405
H 0.8753 -3.7840 1.0093
H 0.1067 -2.1722 2.7683
H 1.4155 -1.0627 2.3192